**Calculated conformers (isolated molecules, atoms numbered as in the SMILES, hydrogens last, ±0.004 eV)**

CC(C)(C)CC(=N)CC(=O)O

conformer: shape | relative energy (eV)
- 1: C1-C2-C5-C6 -57°; C2-C5-C6-N7 -85°; C5-C6-C8-C9 -159°; C6-C8-C9-O10 160°; C8-C9-O11-H26 7°; hydrogen bond O11-H···N7 1.72 Å | 0.000
- 2: C1-C2-C5-C6 64°; C2-C5-C6-N7 -87°; C5-C6-C8-C9 -152°; C6-C8-C9-O10 156°; C8-C9-O11-H26 7°; hydrogen bond O11-H···N7 1.73 Å | 0.001
- 3: C1-C2-C5-C6 65°; C2-C5-C6-N7 -83°; C5-C6-C8-C9 70°; C6-C8-C9-O10 -4°; C8-C9-O11-H26 -180° | 0.098
- 4: C1-C2-C5-C6 65°; C2-C5-C6-N7 -84°; C5-C6-C8-C9 55°; C6-C8-C9-O10 -117°; C8-C9-O11-H26 -180° | 0.131

CC(C)(C)CC(=N)Cl

- 1: C1-C2-C5-C6 63°; C2-C5-C6-N7 -88° | 0.000
- 2: C1-C2-C5-C6 62°; C2-C5-C6-N7 -86° | 0.120

CC(C)(C)CC(=N)S(C)(=O)=O

- 1: C1-C2-C5-C6 -69°; C2-C5-C6-N7 68°; C5-C6-S8-C9 -70°; hydrogen bond N7-H···O10 2.20 Å | 0.000
- 2: C1-C2-C5-C6 62°; C2-C5-C6-N7 -71°; C5-C6-S8-C9 179° | 0.002
- 3: C1-C2-C5-C6 -54°; C2-C5-C6-N7 -53°; C5-C6-S8-C9 -68°; hydrogen bond N7-H···O10 2.18 Å | 0.022
- 4: C1-C2-C5-C6 -77°; C2-C5-C6-N7 -99°; C5-C6-S8-C9 153° | 0.035

CC(C)(C)CC(=N)[N+](=O)[O-]

- 1: C1-C2-C5-C6 66°; C2-C5-C6-N7 -87°; C5-C6-N8-O9 -171°; hydrogen bond N7-H···O9 2.13 Å | 0.000
- 2: C1-C2-C5-C6 62°; C2-C5-C6-N7 0°; C5-C6-N8-O9 0°; hydrogen bond N7-H···O10 2.11 Å | 0.020
- 3: C1-C2-C5-C6 62°; C2-C5-C6-N7 -96°; C5-C6-N8-O9 40° | 0.173

CC(C)(C)CC(=N)[SiH3]

- 1: C1-C2-C5-C6 -55°; C2-C5-C6-N7 -84° | 0.000
- 2: C1-C2-C5-C6 62°; C2-C5-C6-N7 -97° | 0.001

CC(C)(C)CC(=N)c1ccc(C(F)(F)F)cc1

- 1: C1-C2-C5-C6 -179°; C2-C5-C6-N7 -90°; C5-C6-C8-C9 24°; C10-C11-C12-F13 -23° | 0.000
- 2: C1-C2-C5-C6 -179°; C2-C5-C6-N7 -90°; C5-C6-C8-C9 -156°; C10-C11-C12-F13 98° | 0.001
- 3: C1-C2-C5-C6 -63°; C2-C5-C6-N7 89°; C5-C6-C8-C9 160°; C10-C11-C12-F13 94° | 0.001
- 4: C1-C2-C5-C6 56°; C2-C5-C6-N7 -99°; C5-C6-C8-C9 -138°; C10-C11-C12-F13 -91° | 0.038
- 5: C1-C2-C5-C6 -54°; C2-C5-C6-N7 -66°; C5-C6-C8-C9 -36°; C10-C11-C12-F13 -155° | 0.100